Calculated bond strengths (isolated molecules, 298.15 K, some bonds left out, ±1.9 kJ/mol):

**N#CCCN=C[N+](=O)[O-]**

bond  radicals formed                               bond dissociation enthalpy (kJ/mol)
C-C   [C]#N + [CH2]CN=C[N+](=O)[O-]                 502.4
C-C   [CH2]C#N + [CH2]N=C[N+](=O)[O-]               287.6
C-N   [CH2]CC#N + [N]=C[N+](=O)[O-]                 341.7
C-H   N#C[CH]CN=C[N+](=O)[O-] + hydrogen atom, [H]  396.1
C-H   N#CC[CH]N=C[N+](=O)[O-] + hydrogen atom, [H]  358.1
C-H   N#CCCN=[C][N+](=O)[O-] + hydrogen atom, [H]   430.6
C-N   [CH]=NCCC#N + O=[N+][O-]                      232.9

**N#CCN=CC(=O)O**

bond  radicals formed                        bond dissociation enthalpy (kJ/mol)
C-C   [C]#N + [CH2]N=CC(=O)O                 420.6
C-N   [CH2]C#N + [N]=CC(=O)O                 277.8
C-C   [CH]=NCC#N + O=[C]O                    374.5
C-O   N#CCN=C[C]=O + hydroxyl radical, [OH]  452.1
C-H   N#C[CH]N=CC(=O)O + hydrogen atom, [H]  343.5
C-H   N#CCN=[C]C(=O)O + hydrogen atom, [H]   418.9

**N#CCN=CCF**

bond  radicals formed                    bond dissociation enthalpy (kJ/mol)
C-C   [C]#N + [CH2]N=CCF                 437.3
C-N   [CH2]C#N + [N]=CCF                 273.9
C-C   [CH]=NCC#N + [CH2]F                379.9
C-F   [CH2]C=NCC#N + fluorine atom, [F]  414.1
C-H   N#C[CH]N=CCF + hydrogen atom, [H]  348.0
C-H   N#CCN=[C]CF + hydrogen atom, [H]   414.4
C-H   N#CCN=C[CH]F + hydrogen atom, [H]  365.7